Distorted molecules: calculated positions (Å) and forces (eV/Å, ±0.009); atoms in the order of the SMILES, hydrogens last

CC#C[C@@H]1C(=O)N[C@H]1Cl:

Energy above the relaxed shape: 0.14 eV

15
positions, forces
C -2.26 2.14 -0.75 -0.21 0.86 0.41
C -1.11 1.29 -0.57 2.16 -1.80 0.24
C -0.14 0.55 -0.42 -1.70 1.23 -0.11
C 0.99 -0.34 -0.24 0.20 1.26 -1.31
C 0.72 -1.82 -0.47 -0.40 -2.19 0.39
O 0.34 -2.56 -1.34 0.31 1.04 0.32
N 1.04 -2.10 0.85 -0.01 1.24 -0.76
C 1.36 -0.73 1.19 -0.56 -0.47 0.42
Cl 3.03 -0.47 1.68 0.45 0.14 0.07
H -2.05 2.98 -1.39 0.24 0.23 -0.23
H -3.09 1.63 -1.19 -0.46 -0.56 -0.22
H -2.59 2.55 0.20 -0.02 -0.08 0.05
H 1.85 0.02 -0.82 -0.05 -0.17 0.17
H 1.12 -2.92 1.39 0.04 -0.72 0.32
H 0.72 -0.27 1.93 0.01 -0.02 0.24

CC(=O)NCP:

Energy above the relaxed shape: 0.20 eV

14
positions, forces
C -1.73 1.10 1.06 -0.01 -0.01 0.00
C -0.73 -0.02 0.97 -0.01 0.01 0.01
O -0.69 -0.93 1.78 0.01 0.01 0.00
N 0.13 0.04 -0.08 -0.08 0.00 0.16
C 1.17 -0.95 -0.24 -0.29 -0.09 -0.48
P 1.89 -0.95 -1.96 3.24 -0.15 2.11
H -1.43 1.77 1.86 0.00 0.01 0.01
H -2.70 0.68 1.32 0.00 0.00 0.00
H -1.82 1.67 0.13 0.01 0.01 0.00
H 0.09 0.81 -0.71 0.00 0.01 0.01
H 1.96 -0.83 0.51 0.12 0.01 -0.21
H 0.75 -1.94 -0.07 -0.03 0.02 0.06
H 2.23 0.44 -1.97 -0.23 -0.23 -0.19
H 0.80 -0.87 -2.66 -2.71 0.40 -1.46

O[C@H](Cc1cccs1)[C@@H](O)[SiH3]:

Energy above the relaxed shape: 0.27 eV

23
positions, forces
O -1.37 -1.49 0.09 -0.20 1.13 -1.59
C -0.48 -0.55 0.72 -0.16 -1.22 0.25
C 0.63 -0.08 -0.22 -0.31 -0.55 -0.62
C 0.08 0.64 -1.43 0.61 -0.99 0.68
C -0.22 1.95 -1.55 -0.65 0.45 -0.53
C -0.80 2.26 -2.80 -0.11 -1.19 -1.44
C -0.90 1.16 -3.66 1.19 0.55 3.59
S -0.29 -0.25 -2.84 -0.29 0.34 -0.69
C 0.03 -1.36 1.90 0.14 0.46 1.03
O 0.68 -2.55 1.50 -0.28 -0.34 -0.50
Si 1.29 -0.48 3.03 -1.41 0.88 0.09
H -1.62 -1.08 -0.78 0.21 -0.79 1.17
H -1.06 0.29 1.09 0.05 0.31 0.01
H 1.26 -0.93 -0.52 -0.39 0.24 0.15
H 1.25 0.59 0.32 0.52 0.65 0.40
H -0.08 2.66 -0.76 0.13 0.28 0.29
H -1.12 3.22 -3.14 -0.02 0.45 0.12
H -1.21 1.09 -4.64 -0.75 -0.02 -1.94
H -0.86 -1.61 2.52 0.38 0.20 -0.30
H 0.04 -2.99 0.92 0.24 -0.07 0.04
H 1.47 -1.21 4.28 0.08 -0.14 0.11
H 0.70 0.89 3.32 0.34 -0.62 -0.04
H 2.53 -0.27 2.32 0.68 -0.01 -0.29